# Geometry and vibrations, computed (gas phase, Å, at the energy minimum)

## CN(c1ccsc1)c1ncccc1OCC(=O)Nc1ccccc1, C18H17N3O2S

Vibrational wavenumbers, cm⁻¹: 25, 27, 42, 51, 54, 70, 91, 100, 112, 120, 167, 184, 192, 222, 238, 263, 306, 320, 333, 342, 374, 409, 414, 451, 473, 497, 512, 531, 575, 589, 590, 610, 616, 626, 650, 660, 669, 688, 699, 705, 767, 784, 788, 797, 814, 847, 852, 866, 885, 894, 903, 921, 953, 965, 978, 984, 984, 1005, 1017, 1031, 1051, 1066, 1076, 1087, 1097, 1109, 1128, 1146, 1157, 1172, 1198, 1220, 1229, 1259, 1262, 1273, 1278, 1298, 1305, 1346, 1357, 1363, 1388, 1424, 1443, 1453, 1480, 1485, 1488, 1494, 1499, 1518, 1535, 1579, 1587, 1613, 1640, 1647, 1654, 1752, 3036, 3049, 3106, 3124, 3164, 3167, 3179, 3185, 3194, 3198, 3209, 3212, 3218, 3244, 3249, 3250, 3585
Zero-point energy: 8.750 eV
Entropy at 298.15 K (vibrations below 60 cm^-1 counted as 60): 630.5 J/(mol K)
Rotational constants (GHz): 0.459, 0.148, 0.134

41
C18H17N3O2S
C 2.014 0.983 -4.397
H -2.599 1.841 -3.401
H 1.398 2.646 -0.215
C -2.672 0.915 -2.839
C -2.245 -0.066 0.072
C 1.090 -2.489 4.133
H 3.114 0.874 -2.530
C 0.735 1.018 -4.918
C 1.158 -1.780 2.943
C -1.152 -2.267 0.046
H -0.282 2.147 -0.511
H 0.565 -2.421 6.217
C 0.621 -1.871 5.288
N 0.838 0.196 1.646
O 1.163 0.692 -0.867
H -3.475 0.989 -2.112
S -2.192 -1.421 1.107
O 0.143 2.337 2.105
H 1.522 -2.259 2.043
H 2.877 1.058 -5.041
H 1.086 -0.380 0.857
C -0.870 -1.543 -1.076
H -0.139 -0.050 6.126
C 0.226 -0.540 5.234
H 0.572 1.129 -5.981
H -0.820 -3.262 0.293
N -1.425 0.686 -2.111
H 1.405 -3.522 4.156
C 0.289 0.185 4.047
C 0.756 -0.443 2.893
C 0.524 1.477 1.333
H -2.805 0.814 0.343
C -1.501 -0.264 -1.062
H -0.243 -1.893 -1.883
C 1.018 0.790 -2.229
H -2.888 0.105 -3.539
C 0.689 1.821 -0.136
H -0.018 1.216 4.007
N -0.372 0.906 -4.173
C 2.148 0.874 -3.014
C -0.252 0.772 -2.855

## CN(c1cn(B(O)O)cn1)c1cc(C(=O)O)nc2nccnc12, C12H11BN6O4

Vibrational wavenumbers, cm⁻¹: 21, 31, 39, 65, 80, 97, 102, 123, 130, 148, 182, 190, 224, 253, 269, 296, 334, 341, 385, 406, 426, 441, 460, 481, 517, 526, 535, 564, 590, 608, 622, 628, 654, 666, 683, 689, 727, 751, 765, 778, 798, 807, 831, 846, 886, 896, 931, 959, 978, 990, 995, 1015, 1042, 1046, 1068, 1125, 1145, 1158, 1172, 1198, 1226, 1250, 1257, 1271, 1302, 1334, 1340, 1360, 1392, 1399, 1420, 1447, 1471, 1477, 1483, 1500, 1502, 1523, 1540, 1544, 1592, 1617, 1626, 1637, 1832, 3018, 3111, 3160, 3165, 3181, 3237, 3244, 3292, 3580, 3878, 3906
Zero-point energy: 6.746 eV
Entropy at 298.15 K (vibrations below 60 cm^-1 counted as 60): 597.9 J/(mol K)
Rotational constants (GHz): 0.549, 0.141, 0.120

34
C12H11BN6O4
N 1.975 -0.892 -2.527
H 0.163 -0.066 -3.348
H -2.536 0.816 4.862
H -2.061 -2.354 -0.638
C 0.651 -0.482 -2.487
H -3.064 -0.939 -1.028
C 1.401 2.498 0.814
C -2.085 -1.394 -1.160
C -0.295 1.020 1.106
H 1.969 3.628 2.577
N 0.629 1.579 0.288
N 1.245 -1.240 -0.445
H 2.135 2.962 0.168
N 0.381 2.397 2.971
H -1.915 -1.564 -2.218
B 2.851 -0.856 -3.689
H 3.227 -1.715 -0.980
O 4.158 -1.223 -3.642
C -1.175 -0.001 0.603
O -4.197 -1.131 3.336
H 2.932 -0.423 -5.569
C 1.292 2.888 2.168
C -0.451 1.464 2.442
N -1.433 1.014 3.258
C 2.260 -1.326 -1.257
H 4.487 -1.490 -2.785
C -2.189 -0.410 1.452
O -3.306 0.217 4.875
O 2.299 -0.432 -4.849
N -1.051 -0.487 -0.676
C 0.235 -0.697 -1.210
H -2.919 -1.154 1.180
C -3.357 -0.337 3.665
C -2.259 0.129 2.741

## CN(c1cn(C(=O)O)c(CCO)n1)[C@@H]1C[C@@H](F)c2[nH]ccc21, C14H17FN4O3

Vibrational wavenumbers, cm⁻¹: 14, 22, 43, 49, 84, 97, 100, 122, 132, 146, 165, 182, 226, 240, 245, 266, 304, 307, 327, 334, 436, 448, 454, 475, 486, 506, 544, 560, 566, 597, 626, 634, 641, 657, 683, 686, 696, 735, 737, 745, 782, 786, 836, 865, 878, 885, 925, 961, 973, 988, 1035, 1044, 1048, 1068, 1075, 1089, 1096, 1108, 1146, 1154, 1155, 1172, 1207, 1224, 1226, 1242, 1254, 1265, 1284, 1290, 1325, 1327, 1343, 1361, 1371, 1392, 1403, 1418, 1422, 1445, 1453, 1459, 1463, 1479, 1484, 1491, 1500, 1510, 1516, 1537, 1585, 1622, 1644, 1825, 2988, 3026, 3054, 3056, 3080, 3088, 3098, 3109, 3123, 3134, 3137, 3249, 3269, 3320, 3687, 3761, 3800
Zero-point energy: 8.538 eV
Entropy at 298.15 K (vibrations below 60 cm^-1 counted as 60): 606.4 J/(mol K)
Rotational constants (GHz): 0.495, 0.158, 0.145

39
C14H17FN4O3
H 2.223 0.824 -1.639
O 0.694 4.843 1.238
O -1.051 3.973 2.363
H -1.912 -0.921 1.564
C 2.378 2.654 -2.156
N -0.179 2.797 0.667
H -3.130 0.013 0.664
F -0.915 -4.977 -1.266
C 1.197 -1.855 1.246
C -1.278 -2.602 -1.532
C 1.294 -3.017 1.980
N 0.430 -3.954 1.459
H -2.858 -1.680 0.269
C -0.772 0.833 -0.116
H 0.358 -4.906 1.764
C -0.103 3.961 1.411
C -1.248 -3.809 -0.571
C -0.192 -3.399 0.380
H -2.288 -2.304 -1.807
H 1.915 -3.256 2.825
C 1.754 3.289 -0.922
H 2.508 3.414 -0.143
H 1.626 2.573 -2.946
H -0.766 -2.922 -2.438
N -1.399 -0.362 -0.422
H 0.161 -0.959 -1.614
C -1.080 1.737 0.858
O 2.959 1.396 -1.885
N 0.297 1.289 -0.875
C 0.246 -2.117 0.222
H -2.210 -4.022 -0.103
C 0.634 2.456 -0.397
H -0.931 4.804 2.837
H -1.815 1.762 1.635
C -2.368 -0.761 0.580
H 3.179 3.296 -2.516
H 1.751 -0.951 1.429
H 1.387 4.289 -1.157
C -0.496 -1.428 -0.887

## CN(c1cn(C(=O)O)c(CCO)n1)[C@@H]1C[C@H](F)c2[nH]ccc21, C14H17FN4O3

Vibrational wavenumbers, cm⁻¹: 22, 23, 48, 55, 83, 93, 101, 117, 131, 145, 164, 192, 208, 250, 254, 282, 290, 310, 332, 353, 417, 445, 452, 473, 484, 499, 514, 558, 582, 620, 623, 640, 645, 659, 675, 687, 693, 735, 737, 756, 782, 799, 816, 863, 885, 894, 912, 944, 962, 995, 1019, 1045, 1056, 1065, 1076, 1087, 1096, 1110, 1148, 1155, 1157, 1175, 1208, 1223, 1227, 1229, 1254, 1270, 1280, 1288, 1325, 1341, 1343, 1359, 1367, 1391, 1403, 1421, 1426, 1450, 1457, 1460, 1466, 1478, 1480, 1489, 1502, 1510, 1519, 1536, 1586, 1623, 1648, 1824, 2987, 3019, 3056, 3074, 3086, 3090, 3098, 3106, 3121, 3133, 3151, 3250, 3269, 3323, 3687, 3754, 3802
Zero-point energy: 8.541 eV
Entropy at 298.15 K (vibrations below 60 cm^-1 counted as 60): 607.0 J/(mol K)
Rotational constants (GHz): 0.479, 0.157, 0.143

39
C14H17FN4O3
H 1.700 4.654 -0.675
C -3.012 -2.239 1.080
H -2.726 -2.929 1.874
H 1.606 0.087 2.126
H 1.874 1.159 -2.384
H 2.271 -0.198 -1.320
C 0.227 1.629 -0.395
O 0.103 -4.676 -0.795
H 3.857 1.451 2.726
C -0.312 -0.690 -0.756
O -1.802 -4.753 0.403
O -4.185 -0.132 0.681
C 1.967 0.977 1.640
H 4.025 3.386 1.147
H 0.265 2.821 -2.248
H -4.547 -1.329 2.259
H -0.403 3.655 -0.852
H 0.000 -5.628 -0.690
N -0.902 -2.747 -0.261
C 1.752 3.582 -0.860
C 2.191 2.759 0.285
C 1.501 0.224 -1.977
H -3.710 -2.781 0.439
N -1.476 -0.630 -0.001
N 0.250 0.459 -1.281
C 0.078 -1.986 -0.920
C -1.808 -1.859 0.286
C 0.376 2.966 -1.175
F 2.631 3.442 -1.951
H 1.321 -0.467 -2.800
H -2.993 -0.494 2.335
C -3.691 -1.011 1.669
N 3.254 2.747 1.141
H 0.903 -2.448 -1.423
C 1.381 1.697 0.564
H -0.733 1.598 0.111
C -0.948 -4.126 -0.164
H -3.407 0.172 0.198
C 3.122 1.655 1.967